**Tautomers, computed (isolated molecules, 298.15 K, machine-learned potential, ±0.6 kcal/mol)**

tautomer A: tautomer B, ΔH (A to B) (kcal/mol), ΔG (A to B) (kcal/mol)
- CC(C)(C)C1=CC(F)=CC(=S)C1: CC(C)(C)c1cc(F)cc(S)c1, -21.6, -22.0
- CC(C)(C)C1=CC(S(C)(=O)=O)=CC(=S)C1: CC(C)(C)c1cc(S)cc(S(C)(=O)=O)c1, -25.1, -25.3
- CC(C)c1cc(CO)cc(C(=N)O)c1: CC(C)c1cc(CO)cc(C(N)=O)c1, -11.5, -11.8
- C=C(O)c1cc(CC)cc(C(C)(C)C)c1: CCc1cc(C(C)=O)cc(C(C)(C)C)c1, -12.5, -12.9
- C=C(O)c1cc(CC)cc(N(C)C)c1: CCc1cc(C(C)=O)cc(N(C)C)c1, -13.2, -13.6
- CCc1cc(C(=N)O)cc(-c2ccccc2)c1: CCc1cc(C(N)=O)cc(-c2ccccc2)c1, -11.4, -11.7